Calculated geometry (isolated molecules, Å, at the energy minimum)

O=[N+]([O-])C/C=N\CO, C3H6N2O3

Rotational constants (GHz): 3.884, 1.486, 1.227

14
O=[N+]([O-])C/C=N\CO
C 1.111 -0.895 -1.249
N 0.956 0.535 -1.142
O 0.075 -0.600 1.949
N -0.617 0.391 1.734
O -0.917 1.222 2.569
H 2.113 -1.102 -0.866
H 0.115 2.238 -0.516
O 0.156 -1.739 -0.661
H -1.885 1.345 0.404
H 1.108 -1.119 -2.313
C -1.094 0.608 0.329
C 0.059 1.153 -0.499
H 0.268 -1.691 0.297
H -1.449 -0.346 -0.038

O=C(/C=C/CO)B(O)O, C4H7BO4

Rotational constants (GHz): 3.342, 0.796, 0.647

16
O=C(/C=C/CO)B(O)O
C 0.883 -0.223 -0.466
O 3.132 0.728 -0.313
O -3.361 -0.261 0.983
O -1.978 -1.294 -0.622
H 2.743 -1.188 -0.770
H -3.276 0.413 1.671
H -2.791 -1.761 -0.831
H 2.293 -0.066 -2.038
O -1.332 1.273 1.889
B -2.157 -0.411 0.392
H 0.213 -0.908 -0.972
C -0.977 0.525 0.976
H 1.072 1.227 1.060
H 2.823 1.609 -0.534
C 0.419 0.547 0.527
C 2.296 -0.210 -0.952

O=C(/C=C\CO)B(O)O, C4H7BO4

Rotational constants (GHz): 4.496, 0.715, 0.619

16
O=C(/C=C\CO)B(O)O
H -3.144 -0.774 -0.173
H 2.490 0.879 0.146
C 0.397 0.874 0.030
H 0.341 1.953 0.001
H 1.407 -1.680 -0.723
C 1.847 -1.198 0.154
C -0.876 0.145 -0.032
O -0.927 -1.088 0.020
O -2.312 2.263 -0.242
O -3.396 0.155 -0.234
C 1.594 0.271 0.110
B -2.279 0.911 -0.178
O 3.257 -1.370 0.196
H 3.443 -2.309 0.227
H -3.205 2.604 -0.333
H 1.361 -1.635 1.030

C=CC/C=C/C(C)=O, C7H10O

Rotational constants (GHz): 5.846, 0.780, 0.727

18
C=CC/C=C/C(C)=O
H -0.334 -0.882 0.293
H 3.625 -0.330 2.093
H 1.817 -0.979 -1.052
C 3.106 -0.582 1.179
C 1.471 -0.030 -0.638
H 3.329 -1.539 0.726
C -0.898 0.744 -0.909
O -3.086 1.503 -1.190
C -2.903 -0.366 0.269
H -0.586 1.536 -1.579
H -2.656 -1.361 -0.099
C -0.004 -0.100 -0.382
H 1.668 0.748 -1.378
H -2.473 -0.266 1.265
H -3.981 -0.255 0.324
C 2.232 0.256 0.626
H 2.026 1.208 1.102
C -2.353 0.693 -0.653

C=CC/C=C\C(C)=O, C7H10O

Rotational constants (GHz): 5.097, 1.035, 0.926

18
C=CC/C=C\C(C)=O
H 0.213 -0.547 3.886
C -0.186 1.064 -0.805
H -1.144 0.685 -3.401
C -0.021 -0.070 -1.745
H 1.463 0.328 2.021
C -0.423 -1.063 3.178
H -0.886 -1.461 1.169
C 0.191 1.058 0.482
C -0.243 -0.936 1.865
H -1.205 -1.693 3.579
H 0.575 1.031 -3.482
O 0.205 -1.207 -1.373
H 1.416 -0.686 0.564
H -0.619 1.967 -1.216
H 0.004 1.960 1.055
H -0.004 -0.623 -3.808
C -0.154 0.268 -3.208
C 0.819 -0.076 1.239